Conformers, calculated (gas phase, atoms numbered as in the SMILES, hydrogens last, ±0.1 kcal/mol)

**CS(=O)(=O)c1cc2ccc(C#N)cc2o1**

conformer: shape; ΔE (kcal/mol)
1: C1-S2-C5-C6 -117°; 0.00
2: C1-S2-C5-C6 -180°; 3.15

**CS(=O)(=O)c1cc2ccc(F)cc2o1**

1: C1-S2-C5-C6 -115°; 0.00
2: C1-S2-C5-C6 -180°; 3.46

**CS(=O)(=O)c1cc2ccc(N)cc2o1**

conformer: shape | ΔE (kcal/mol)
1: C1-S2-C5-C6 -114°; C9-C10-N11-H21 -27° | 0.00
2: C1-S2-C5-C6 114°; C9-C10-N11-H21 -27° | 0.12

**CS(=O)(=O)c1cc2ccc([N+](=O)[O-])cc2o1**

1: C1-S2-C5-C6 117°; C9-C10-N11-O12 179° | 0.00
2: C1-S2-C5-C6 -180°; C9-C10-N11-O12 180° | 3.06